## Computed conformers (gas phase, atoms numbered as in the SMILES, hydrogens last, from a machine-learned potential, ±0.1 kcal/mol)

### c1ccc(SCc2cccs2)cc1

{"conformer": "1", "shape": "C3-C4-S5-C6 -94°; C4-S5-C6-C7 56°; S5-C6-C7-C8 -104°", "delta_e_kcal_per_mol": 0.00}
{"conformer": "2", "shape": "C3-C4-S5-C6 95°; C4-S5-C6-C7 175°; S5-C6-C7-C8 104°", "delta_e_kcal_per_mol": 2.01}

### c1ccc(Sc2ccc(CC[C@H]3CCCCO3)cc2)cc1

{"conformer": "1", "shape": "C3-C4-S5-C6 24°; C4-S5-C6-C7 -116°; C8-C9-C10-C11 -78°; C9-C10-C11-C12 -57°; C10-C11-C12-C13 -177°; C11 on C12 equatorial", "delta_e_kcal_per_mol": 0.00}
{"conformer": "2", "shape": "C3-C4-S5-C6 -24°; C4-S5-C6-C7 -68°; C8-C9-C10-C11 -88°; C9-C10-C11-C12 178°; C10-C11-C12-C13 177°; C11 on C12 equatorial", "delta_e_kcal_per_mol": 0.97}
{"conformer": "3", "shape": "C3-C4-S5-C6 149°; C4-S5-C6-C7 122°; C8-C9-C10-C11 62°; C9-C10-C11-C12 56°; C10-C11-C12-C13 62°; C11 on C12 equatorial", "delta_e_kcal_per_mol": 1.70}
{"conformer": "4", "shape": "C3-C4-S5-C6 -98°; C4-S5-C6-C7 -171°; C8-C9-C10-C11 -111°; C9-C10-C11-C12 65°; C10-C11-C12-C13 -80°; C11 on C12 equatorial", "delta_e_kcal_per_mol": 2.85}
{"conformer": "5", "shape": "C3-C4-S5-C6 -30°; C4-S5-C6-C7 -62°; C8-C9-C10-C11 -169°; C9-C10-C11-C12 173°; C10-C11-C12-C13 66°; C11 on C12 equatorial", "delta_e_kcal_per_mol": 2.95}

### c1ccc(Sc2ccc3nncnc3c2)cc1

{"conformer": "1", "shape": "C3-C4-S5-C6 -92°; C4-S5-C6-C7 -178°", "delta_e_kcal_per_mol": 0.00}
{"conformer": "2", "shape": "C3-C4-S5-C6 128°; C4-S5-C6-C7 -34°", "delta_e_kcal_per_mol": 0.95}

### c1ccc(Sc2cccc3c2CCN3)cc1

{"conformer": "1", "shape": "C3-C4-S5-C6 33°; C4-S5-C6-C7 -125°", "delta_e_kcal_per_mol": 0.00}
{"conformer": "2", "shape": "C3-C4-S5-C6 -37°; C4-S5-C6-C7 125°", "delta_e_kcal_per_mol": 0.03}
{"conformer": "3", "shape": "C3-C4-S5-C6 23°; C4-S5-C6-C7 -116°", "delta_e_kcal_per_mol": 0.39}
{"conformer": "4", "shape": "C3-C4-S5-C6 41°; C4-S5-C6-C7 45°", "delta_e_kcal_per_mol": 1.30}
{"conformer": "5", "shape": "C3-C4-S5-C6 -149°; C4-S5-C6-C7 54°", "delta_e_kcal_per_mol": 1.55}

### c1ccc(Sc2cccc3ccccc23)cc1

{"conformer": "1", "shape": "C3-C4-S5-C6 -24°; C4-S5-C6-C7 115°", "delta_e_kcal_per_mol": 0.00}
{"conformer": "2", "shape": "C3-C4-S5-C6 114°; C4-S5-C6-C7 -20°", "delta_e_kcal_per_mol": 1.08}

### c1ccc(Sc2cccc3cn[nH]c23)cc1

{"conformer": "1", "shape": "C3-C4-S5-C6 36°; C4-S5-C6-C7 -126°", "delta_e_kcal_per_mol": 0.00}
{"conformer": "2", "shape": "C3-C4-S5-C6 38°; C4-S5-C6-C7 -130°", "delta_e_kcal_per_mol": 0.03}